Electron affinities of radicals, calculated (gas phase, 298.15 K, machine-learned potential, ±0.019 eV):

radical: anion; electron affinity (eV)
CCC=N[CH]C=O: CCC=N[CH-]C=O; 1.969
C=COC(=O)[CH]F: C=COC(=O)[CH-]F; 2.035